## Electron affinities of radicals, calculated (gas phase, 298.15 K, ±2 kJ/mol)

{"radical": "O=C[N]CC(=O)O", "anion": "O=C[N-]CC(=O)O", "electron_affinity_kj_per_mol": 364}
{"radical": "O=CN[CH]C(=O)O", "anion": "O=CN[CH-]C(=O)O", "electron_affinity_kj_per_mol": 179}
{"radical": "[O]C(=O)CNC=O", "anion": "O=CNCC(=O)[O-]", "electron_affinity_kj_per_mol": 399}
{"radical": "[C]#CC(N)C(=O)O", "anion": "[C-]#CC(N)C(=O)O", "electron_affinity_kj_per_mol": 370}
{"radical": "C#C[C](N)C(=O)O", "anion": "C#C[C-](N)C(=O)O", "electron_affinity_kj_per_mol": 151}
{"radical": "[C]#CC(N[N+](=O)[O-])C(=O)O", "anion": "[C-]#CC(N[N+](=O)[O-])C(=O)O", "electron_affinity_kj_per_mol": 380}
{"radical": "C#C[C](N[N+](=O)[O-])C(=O)O", "anion": "C#C[C-](N[N+](=O)[O-])C(=O)O", "electron_affinity_kj_per_mol": 266}
{"radical": "C#CC(N[N+](=O)[O-])C([O])=O", "anion": "C#CC(N[N+](=O)[O-])C(=O)[O-]", "electron_affinity_kj_per_mol": 446}
{"radical": "[C]#CCC(NC(C)C)C(=O)O", "anion": "[C-]#CCC(NC(C)C)C(=O)O", "electron_affinity_kj_per_mol": 355}
{"radical": "C#CC[C](NC(C)C)C(=O)O", "anion": "C#CC[C-](NC(C)C)C(=O)O", "electron_affinity_kj_per_mol": 133}
{"radical": "[C]#CCC(Nc1ccc([N+](=O)[O-])cc1)C(=O)O", "anion": "[C-]#CCC(Nc1ccc([N+](=O)[O-])cc1)C(=O)O", "electron_affinity_kj_per_mol": 389}
{"radical": "C#CC[C](Nc1ccc([N+](=O)[O-])cc1)C(=O)O", "anion": "C#CC[C-](Nc1ccc([N+](=O)[O-])cc1)C(=O)O", "electron_affinity_kj_per_mol": 218}
{"radical": "C#CCC([N]c1ccc([N+](=O)[O-])cc1)C(=O)O", "anion": "C#CCC([N-]c1ccc([N+](=O)[O-])cc1)C(=O)O", "electron_affinity_kj_per_mol": 337}
{"radical": "[C]#CCNC(C(=O)O)C1CC1", "anion": "[C-]#CCNC(C(=O)O)C1CC1", "electron_affinity_kj_per_mol": 345}
{"radical": "C#CCN[C](C(=O)O)C1CC1", "anion": "C#CCN[C-](C(=O)O)C1CC1", "electron_affinity_kj_per_mol": 132}
{"radical": "[C]#CNC(COC)C(=O)O", "anion": "[C-]#CNC(COC)C(=O)O", "electron_affinity_kj_per_mol": 244}
{"radical": "C#C[N]C(COC)C(=O)O", "anion": "C#C[N-]C(COC)C(=O)O", "electron_affinity_kj_per_mol": 260}
{"radical": "C#CN[C](COC)C(=O)O", "anion": "C#CN[C-](COC)C(=O)O", "electron_affinity_kj_per_mol": 162}
{"radical": "C#CNC(COC)C([O])=O", "anion": "C#CNC(COC)C(=O)[O-]", "electron_affinity_kj_per_mol": 390}
{"radical": "C=C(C)[N]C(CC(C)=O)C(=O)O", "anion": "C=C(C)[N-]C(CC(C)=O)C(=O)O", "electron_affinity_kj_per_mol": 243}
{"radical": "C=C(C)N[C](CC(C)=O)C(=O)O", "anion": "C=C(C)N[C-](CC(C)=O)C(=O)O", "electron_affinity_kj_per_mol": 179}
{"radical": "C=C(C)N[C](Cl)C(=O)O", "anion": "C=C(C)N[C-](Cl)C(=O)O", "electron_affinity_kj_per_mol": 181}
{"radical": "C=C(C)NC(Cl)C([O])=O", "anion": "C=C(C)NC(Cl)C(=O)[O-]", "electron_affinity_kj_per_mol": 406}
{"radical": "C=C[C](NC(F)F)C(=O)O", "anion": "C=C[C-](NC(F)F)C(=O)O", "electron_affinity_kj_per_mol": 192}
{"radical": "C=CC([N]C(F)F)C(=O)O", "anion": "C=CC([N-]C(F)F)C(=O)O", "electron_affinity_kj_per_mol": 323}
{"radical": "C=C[C](NS(C)=O)C(=O)O", "anion": "C=C[C-](NS(C)=O)C(=O)O", "electron_affinity_kj_per_mol": 209}
{"radical": "C=CC([N]S(C)=O)C(=O)O", "anion": "C=CC([N-]S(C)=O)C(=O)O", "electron_affinity_kj_per_mol": 301}
{"radical": "[CH2]S(=O)NC(C=C)C(=O)O", "anion": "C=CC(NS([CH2-])=O)C(=O)O", "electron_affinity_kj_per_mol": 252}
{"radical": "C=CC[C](N)C(=O)O", "anion": "C=CC[C-](N)C(=O)O", "electron_affinity_kj_per_mol": 109}